**Computed acidities (isolated molecules, 298.15 K, ±2 kJ/mol)**

**CC(C)CC(=O)c1cccc(C2CC2)c1**

{"ion_formed": "CC(C)[CH-]C(=O)c1cccc(C2CC2)c1", "atom": "C", "deprotonation_enthalpy_kj_per_mol": 1504}

**CC(C)CC(=O)c1cccc(CN)c1**

{"ion_formed": "CC(C)[CH-]C(=O)c1cccc(CN)c1", "atom": "C", "deprotonation_enthalpy_kj_per_mol": 1496}
{"ion_formed": "CC(C)CC(=O)c1cccc(C[NH-])c1", "atom": "N", "deprotonation_enthalpy_kj_per_mol": 1608}

**CC(C)CC(=O)c1cccc(Cl)c1**

{"ion_formed": "CC(C)[CH-]C(=O)c1cccc(Cl)c1", "atom": "C", "deprotonation_enthalpy_kj_per_mol": 1483}